Geometry, computed (isolated molecules, Å, at the energy minimum)

**C[S@@](=O)/C=C\C=C/[C@@H]1CO1, C7H10O2S**

20
C7H10O2S
C 3.071 2.198 -0.572
S 1.523 2.470 0.301
O 1.192 3.904 0.128
C 0.514 1.586 -0.861
C -0.180 0.477 -0.564
C -0.160 -0.207 0.718
C -0.828 -1.337 1.004
C -1.690 -2.103 0.092
C -2.825 -2.865 0.628
O -1.622 -3.530 0.256
H 3.301 1.134 -0.577
H 2.971 2.585 -1.585
H 3.835 2.753 -0.033
H 0.442 2.074 -1.826
H -0.801 0.063 -1.348
H 0.437 0.242 1.501
H -0.737 -1.759 1.998
H -1.746 -1.792 -0.942
H -3.019 -2.832 1.692
H -3.677 -3.061 -0.010

Rotational constants (GHz): 4.078, 0.370, 0.364

**C[S@@](=O)/C=C\C=C/[C@H]1CO1, C7H10O2S**

20
C7H10O2S
C 0.299 -2.215 -2.844
S 0.765 -0.478 -2.828
O 0.533 0.031 -4.199
C -0.620 0.060 -1.858
C -0.536 0.488 -0.590
C 0.685 0.548 0.195
C 0.751 0.853 1.502
C -0.385 1.149 2.387
C -0.315 0.801 3.811
O -0.129 2.147 3.389
H 0.345 -2.609 -1.830
H -0.704 -2.302 -3.256
H 1.015 -2.725 -3.485
H -1.550 0.068 -2.416
H -1.456 0.817 -0.121
H 1.610 0.333 -0.325
H 1.721 0.890 1.984
H -1.369 1.226 1.945
H -1.233 0.609 4.352
H 0.575 0.312 4.187

Rotational constants (GHz): 4.046, 0.373, 0.366

**C[S@@](=O)/C=C\C=C\CCl, C6H9ClOS**

18
C6H9ClOS
C 0.560 -1.652 2.889
S 1.387 -1.634 1.290
O 0.445 -2.243 0.324
C 1.403 0.129 1.125
C 0.807 0.870 0.177
C -0.075 0.423 -0.887
C -0.615 1.297 -1.747
C -1.517 0.885 -2.851
Cl -3.135 1.644 -2.652
H 1.159 -1.106 3.617
H -0.423 -1.204 2.770
H 0.475 -2.696 3.180
H 2.053 0.595 1.856
H 1.000 1.938 0.210
H -0.287 -0.634 -0.962
H -0.411 2.358 -1.653
H -1.669 -0.190 -2.865
H -1.157 1.218 -3.821

Rotational constants (GHz): 2.856, 0.384, 0.372

**C[S@@](=O)/C=C/C=C/[S@@](C)=O, C6H10O2S2**

20
C6H10O2S2
C 1.734 2.513 -2.638
S 0.957 0.982 -3.176
O 1.979 -0.083 -3.067
C -0.118 0.824 -1.777
C -0.006 -0.248 -0.985
C -0.878 -0.488 0.149
C -0.745 -1.541 0.962
S -1.907 -1.772 2.279
C -0.703 -1.656 3.611
O -2.744 -0.553 2.345
H 0.975 3.288 -2.542
H 2.232 2.328 -1.689
H 2.454 2.788 -3.404
H -0.882 1.584 -1.661
H 0.780 -0.961 -1.208
H -1.675 0.218 0.363
H -0.000 -2.317 0.828
H -0.241 -0.673 3.569
H 0.037 -2.447 3.498
H -1.251 -1.786 4.541

Rotational constants (GHz): 2.973, 0.298, 0.292